Conformers of CSc1nnnn1C(=O)Nc1cc2c(B(O)O)cccc2o1, computed (gas phase, atoms numbered as in the SMILES, hydrogens last, machine-learned potential, ±0.4 kJ/mol):

| conformer | shape | relative energy (kJ/mol) |
| --- | --- | --- |
| 1 | C1-S2-C3-N4 124°; N6-N7-C8-O9 -180°; N7-C8-N10-C11 -179°; C8-N10-C11-C12 -2°; C13-C14-B15-O16 2° | 0.0 |
| 2 | C1-S2-C3-N4 122°; N6-N7-C8-O9 -179°; N7-C8-N10-C11 -179°; C8-N10-C11-C12 -3°; C13-C14-B15-O16 0° | 8.1 |
| 3 | C1-S2-C3-N4 123°; N6-N7-C8-O9 -180°; N7-C8-N10-C11 176°; C8-N10-C11-C12 111°; C13-C14-B15-O16 25° | 18.0 |
| 4 | C1-S2-C3-N4 121°; N6-N7-C8-O9 -177°; N7-C8-N10-C11 179°; C8-N10-C11-C12 110°; C13-C14-B15-O16 179° | 20.2 |